# Conformers, calculated (gas phase, atoms numbered as in the SMILES, hydrogens last, ±0.4 kJ/mol)

## O/N=C/[C@H]1COCS1

conformer,shape,energy above the lowest (kJ/mol)
1,H9-O1-N2-C3 -179°; N2-C3-C4-C5 128°,0.00
2,H9-O1-N2-C3 -179°; N2-C3-C4-C5 124°,0.92
3,H9-O1-N2-C3 178°; N2-C3-C4-C5 14°,6.96
4,H9-O1-N2-C3 179°; N2-C3-C4-C5 8°,7.33
5,H9-O1-N2-C3 180°; N2-C3-C4-C5 -109°,15.65

## O/N=C\[C@H]1COCS1

conformer,shape,energy above the lowest (kJ/mol)
1,H9-O1-N2-C3 178°; N2-C3-C4-C5 107°,0.00
2,H9-O1-N2-C3 -177°; N2-C3-C4-C5 -59°,11.72
3,H9-O1-N2-C3 -179°; N2-C3-C4-C5 -20°,20.79

## O/N=C/[C@H]1CS[C@@H](B(O)O)c2c(F)c[nH]c21

conformer,shape,energy above the lowest (kJ/mol)
1,H17-O1-N2-C3 178°; N2-C3-C4-C5 129°; S6-C7-B8-O9 -6°; C7-B8-O9-H23 -2°; C7-B8-O10-H24 0°,0.00
2,H17-O1-N2-C3 -178°; N2-C3-C4-C5 -143°; S6-C7-B8-O9 -5°; C7-B8-O9-H23 -2°; C7-B8-O10-H24 -1°; hydrogen bond N15-H···N2 2.18 Å,2.55
3,H17-O1-N2-C3 178°; N2-C3-C4-C5 129°; S6-C7-B8-O9 -96°; C7-B8-O9-H23 176°; C7-B8-O10-H24 -178°,16.43

## O/N=C\[C@H]1CS[C@H](B(O)O)c2c(F)c[nH]c21

conformer,shape,energy above the lowest (kJ/mol)
1,H17-O1-N2-C3 -175°; N2-C3-C4-C5 156°; S6-C7-B8-O9 6°; C7-B8-O9-H23 2°; C7-B8-O10-H24 0°; hydrogen bond N15-H···O1 2.24 Å,0.00
2,H17-O1-N2-C3 -175°; N2-C3-C4-C5 155°; S6-C7-B8-O9 -100°; C7-B8-O9-H23 -8°; C7-B8-O10-H24 -178°; hydrogen bond N15-H···O1 2.23 Å,2.61
3,H17-O1-N2-C3 -176°; N2-C3-C4-C5 155°; S6-C7-B8-O9 96°; C7-B8-O9-H23 -176°; C7-B8-O10-H24 178°; hydrogen bond N15-H···O1 2.25 Å,17.23
4,H17-O1-N2-C3 180°; N2-C3-C4-C5 -65°; S6-C7-B8-O9 -15°; C7-B8-O9-H23 0°; C7-B8-O10-H24 6°,25.40

## O/N=C\[C@H]1CS[C@@H](B(O)O)c2c(F)c[nH]c21

conformer,shape,energy above the lowest (kJ/mol)
1,H17-O1-N2-C3 -177°; N2-C3-C4-C5 157°; S6-C7-B8-O9 -165°; C7-B8-O9-H23 -7°; C7-B8-O10-H24 0°,0.00
2,H17-O1-N2-C3 -176°; N2-C3-C4-C5 156°; S6-C7-B8-O9 -76°; C7-B8-O9-H23 -1°; C7-B8-O10-H24 3°; hydrogen bond N15-H···O1 2.26 Å,0.60
3,H17-O1-N2-C3 -180°; N2-C3-C4-C5 -70°; S6-C7-B8-O9 -95°; C7-B8-O9-H23 175°; C7-B8-O10-H24 -177°,26.99

## O/N=C/[C@H]1CS[C@@H](N(Cc2nnn[nH]2)C[C@H]2COSC2)S1

conformer,shape,energy above the lowest (kJ/mol)
1,H22-O1-N2-C3 172°; N2-C3-C4-C5 -4°; S6-C7-N8-C9 -52°; C7-N8-C9-C10 124°; N8-C9-C10-N11 125°; hydrogen bond N14-H···N2 2.04 Å,0.00
2,H22-O1-N2-C3 -180°; N2-C3-C4-C5 0°; S6-C7-N8-C9 60°; C7-N8-C9-C10 -100°; N8-C9-C10-N11 -120°,6.83
3,H22-O1-N2-C3 175°; N2-C3-C4-C5 0°; S6-C7-N8-C9 74°; C7-N8-C9-C10 -94°; N8-C9-C10-N11 -125°,8.05
4,H22-O1-N2-C3 -178°; N2-C3-C4-C5 124°; S6-C7-N8-C9 -76°; C7-N8-C9-C10 -153°; N8-C9-C10-N11 -133°,15.43
5,H22-O1-N2-C3 -179°; N2-C3-C4-C5 124°; S6-C7-N8-C9 63°; C7-N8-C9-C10 -157°; N8-C9-C10-N11 -142°,19.07